Reaction energies (computed, gas phase, 298.15 K, from a machine-learned potential, ±0.03 eV)

reaction: type; reaction enthalpy (eV); Gibbs energy of reaction (eV)
- CN(C)C1=NNCC1 + chlorine, ClCl ⇌ CN(C)C1=NNCC1Cl + hydrogen chloride, Cl: chlorination of a saturated carbon; -1.240; -1.207
- Oc1cscc1F + nitric acid, O[N+](=O)[O-] ⇌ O=[N+]([O-])c1scc(F)c1O + water, O: nitration of the aromatic ring with nitric acid; -1.305; -1.218
- NCCC(=O)OCF + chlorine, ClCl ⇌ NCCC(=O)OC(F)Cl + hydrogen chloride, Cl: chlorination of a saturated carbon; -1.237; -1.212
- C#CC1COC(SC)C1 + chlorine, ClCl ⇌ C#CC1(Cl)COC(SC)C1 + hydrogen chloride, Cl: chlorination of a saturated carbon; -1.191; -1.160
- C1CC2CSCC12 + chlorine, ClCl ⇌ ClC12CCC1CSC2 + hydrogen chloride, Cl: chlorination of a saturated carbon; -1.422; -1.396
- CC(C)(C)CCCS + chlorine, ClCl ⇌ CC(C)(C)CCC(S)Cl + hydrogen chloride, Cl: chlorination of a saturated carbon; -1.254; -1.206
- C=CCC1=CC(Cl)C1 + chlorine, ClCl ⇌ C=CCC1=CC(Cl)C1Cl + hydrogen chloride, Cl: chlorination of a saturated carbon; -1.343; -1.307
- C=CCNCCN + chlorine, ClCl ⇌ C=CC(Cl)NCCN + hydrogen chloride, Cl: chlorination of a saturated carbon; -1.523; -1.503
- COC1(N)CCNC1 + chlorine, ClCl ⇌ COC1(N)CNC(Cl)C1 + hydrogen chloride, Cl: chlorination of a saturated carbon; -1.502; -1.481
- C=C(C)C1(C)OCCO1 + hydrogen bromide, Br ⇌ CC(C)(Br)C1(C)OCCO1: addition of hydrogen bromide to the C=C bond; -0.775; -0.262
- C#CC1CCN(OC)C1 + methane, C ⇌ acetylene, C#C + CON1CCC(C)C1: exchange of groups with methane; 0.315; 0.310
- C=Cc1cc(N)[nH]n1 + methane, C ⇌ ethylene, C=C + Cc1cc(N)[nH]n1: exchange of groups with methane; 0.311; 0.253